**Tautomers (computed, isolated molecules, 298.15 K, machine-learned potential, ±0.5 kcal/mol)**

{"tautomer_a": "N#CC1SC1C=NO", "tautomer_b": "N#CC1SC1CN=O", "delta_h_a_to_b_kcal_per_mol": 15.5, "delta_g_a_to_b_kcal_per_mol": 15.4, "b_at_equilibrium": "<1"}
{"tautomer_a": "CC(=O)C1CN(C2CC2)CCO1", "tautomer_b": "CC(O)=C1CN(C2CC2)CCO1", "delta_h_a_to_b_kcal_per_mol": 8.7, "delta_g_a_to_b_kcal_per_mol": 8.9, "b_at_equilibrium": "<1"}
{"tautomer_a": "CC(=O)C1CN(C2CC2)CCO1", "tautomer_b": "C=C(O)C1CN(C2CC2)CCO1", "delta_h_a_to_b_kcal_per_mol": 10.6, "delta_g_a_to_b_kcal_per_mol": 11.1, "b_at_equilibrium": "<1"}
{"tautomer_a": "CNc1cnnc(OCN)n1", "tautomer_b": "CN=c1cnnc(OCN)[nH]1", "delta_h_a_to_b_kcal_per_mol": 11.1, "delta_g_a_to_b_kcal_per_mol": 11.8, "b_at_equilibrium": "<1"}
{"tautomer_a": "CNc1cnnc(OCN)n1", "tautomer_b": "CN=c1cn[nH]c(OCN)n1", "delta_h_a_to_b_kcal_per_mol": 7.4, "delta_g_a_to_b_kcal_per_mol": 6.8, "b_at_equilibrium": "<1"}
{"tautomer_a": "O=CCCCCCBr", "tautomer_b": "OC=CCCCCBr", "delta_h_a_to_b_kcal_per_mol": 8.8, "delta_g_a_to_b_kcal_per_mol": 9.2, "b_at_equilibrium": "<1"}
{"tautomer_a": "CC(=O)c1ccc(O)cc1", "tautomer_b": "CC(=O)C1=CCC(=O)C=C1", "delta_h_a_to_b_kcal_per_mol": 18.5, "delta_g_a_to_b_kcal_per_mol": 17.7, "b_at_equilibrium": "<1"}
{"tautomer_a": "CC(=O)c1ccc(O)cc1", "tautomer_b": "C=C(O)C1C=CC(=O)C=C1", "delta_h_a_to_b_kcal_per_mol": 33.6, "delta_g_a_to_b_kcal_per_mol": 33.2, "b_at_equilibrium": "<1"}
{"tautomer_a": "CC(=O)c1ccc(O)cc1", "tautomer_b": "CC(O)=C1C=CC(=O)C=C1", "delta_h_a_to_b_kcal_per_mol": 19.8, "delta_g_a_to_b_kcal_per_mol": 19.3, "b_at_equilibrium": "<1"}
{"tautomer_a": "CC(=O)c1ccc(O)cc1", "tautomer_b": "C=C(O)c1ccc(O)cc1", "delta_h_a_to_b_kcal_per_mol": 13.1, "delta_g_a_to_b_kcal_per_mol": 13.4, "b_at_equilibrium": "<1"}
{"tautomer_a": "CC(=O)OC1CCCC(C(F)(F)F)O1", "tautomer_b": "C=C(O)OC1CCCC(C(F)(F)F)O1", "delta_h_a_to_b_kcal_per_mol": 25.2, "delta_g_a_to_b_kcal_per_mol": 26.0, "b_at_equilibrium": "<1"}
{"tautomer_a": "O=C(O)CC(=S)CCc1ccccc1", "tautomer_b": "OC(O)=CC(S)=CCc1ccccc1", "delta_h_a_to_b_kcal_per_mol": 19.9, "delta_g_a_to_b_kcal_per_mol": 20.0, "b_at_equilibrium": "<1"}
{"tautomer_a": "O=C(O)CC(=S)CCc1ccccc1", "tautomer_b": "O=C(O)CC(S)=CCc1ccccc1", "delta_h_a_to_b_kcal_per_mol": 0.6, "delta_g_a_to_b_kcal_per_mol": 0.3, "b_at_equilibrium": 38}
{"tautomer_a": "O=C(O)CC(=S)CCc1ccccc1", "tautomer_b": "OC(O)=CC(=S)CCc1ccccc1", "delta_h_a_to_b_kcal_per_mol": 2.1, "delta_g_a_to_b_kcal_per_mol": 3.4, "b_at_equilibrium": "<1"}
{"tautomer_a": "O=C(O)CC(=S)CCc1ccccc1", "tautomer_b": "O=C(O)C=C(S)CCc1ccccc1", "delta_h_a_to_b_kcal_per_mol": -5.0, "delta_g_a_to_b_kcal_per_mol": -4.4, "b_at_equilibrium": ">99"}
{"tautomer_a": "COc1cc(C(C)(C)C)n[nH]1", "tautomer_b": "COc1cc(C(C)(C)C)[nH]n1", "delta_h_a_to_b_kcal_per_mol": -2.2, "delta_g_a_to_b_kcal_per_mol": -2.2, "b_at_equilibrium": 98}
{"tautomer_a": "COC(=O)C(C)(C)CC(N)=O", "tautomer_b": "COC(=O)C(C)(C)C=C(N)O", "delta_h_a_to_b_kcal_per_mol": 21.7, "delta_g_a_to_b_kcal_per_mol": 22.4, "b_at_equilibrium": "<1"}
{"tautomer_a": "COC(=O)C(C)(C)CC(N)=O", "tautomer_b": "COC(=O)C(C)(C)CC(=N)O", "delta_h_a_to_b_kcal_per_mol": 12.1, "delta_g_a_to_b_kcal_per_mol": 12.6, "b_at_equilibrium": "<1"}
{"tautomer_a": "C#CC(C)(C)C[N+](=O)[O-]", "tautomer_b": "C#CC(C)(C)C=[N+]([O-])O", "delta_h_a_to_b_kcal_per_mol": 12.7, "delta_g_a_to_b_kcal_per_mol": 12.6, "b_at_equilibrium": "<1"}
{"tautomer_a": "CSC1C=CCCC1C(C)=O", "tautomer_b": "CSC1C=CCCC1=C(C)O", "delta_h_a_to_b_kcal_per_mol": 10.1, "delta_g_a_to_b_kcal_per_mol": 10.5, "b_at_equilibrium": "<1"}
{"tautomer_a": "CSC1C=CCCC1C(C)=O", "tautomer_b": "C=C(O)C1CCC=CC1SC", "delta_h_a_to_b_kcal_per_mol": 11.7, "delta_g_a_to_b_kcal_per_mol": 12.7, "b_at_equilibrium": "<1"}
{"tautomer_a": "O=CC1CCN(C(=O)O)C(=O)C1", "tautomer_b": "O=CC1C=C(O)N(C(=O)O)CC1", "delta_h_a_to_b_kcal_per_mol": 16.7, "delta_g_a_to_b_kcal_per_mol": 16.8, "b_at_equilibrium": "<1"}
{"tautomer_a": "O=CC1CCN(C(=O)O)C(=O)C1", "tautomer_b": "O=C(O)N1CCC(=CO)CC1=O", "delta_h_a_to_b_kcal_per_mol": 6.4, "delta_g_a_to_b_kcal_per_mol": 6.5, "b_at_equilibrium": "<1"}
{"tautomer_a": "O=CC1CCN(C(=O)O)C(=O)C1", "tautomer_b": "O=C(O)N1CCC(=CO)C=C1O", "delta_h_a_to_b_kcal_per_mol": 20.3, "delta_g_a_to_b_kcal_per_mol": 20.5, "b_at_equilibrium": "<1"}